# Bonds broken and formed, calculated (gas phase, 298.15 K, bond dissociation enthalpies in kcal/mol, ±0.5 kcal/mol)

O=CN1C=CCC1 + Cl → O=CN1C=CCC1Cl + [H][H]: ΔH 13.9 kcal/mol
  broken: C-H in O=CN1C=CCC1 90.8, Cl-H in Cl 103.0
  formed: C-Cl in O=CN1C=CCC1Cl 75.8, H-H in [H][H] 104.1